## Computed geometry (isolated molecules, Å, at the energy minimum)

### OCCc1ncccn1, C6H8N2O

17
OCCc1ncccn1
N 1.293 0.095 1.141
C -0.870 1.681 0.695
C -0.521 -1.793 -1.498
N -0.644 0.650 -0.122
H 1.166 -2.056 -0.173
H -1.744 2.282 0.479
O -1.010 -0.891 -2.469
H 1.448 -0.957 -1.511
H -0.260 -2.708 -2.028
C -0.039 1.973 1.761
H -0.227 2.809 2.417
H 1.752 1.289 2.749
H -1.301 -2.041 -0.770
H -1.231 -0.091 -1.978
C 0.707 -1.269 -0.771
C 1.050 1.133 1.940
C 0.431 -0.106 0.138

Rotational constants (GHz): 3.982, 1.148, 0.919

### OCc1nccc(-c2ccc(C(F)(F)F)cc2)n1, C12H9F3N2O

27
OCc1nccc(-c2ccc(C(F)(F)F)cc2)n1
N -0.203 -1.404 -1.118
C 1.674 2.291 3.846
F 1.377 1.596 4.950
F 1.248 3.543 4.035
H 1.287 -0.333 3.355
H -2.505 0.323 -3.590
C 0.456 -0.292 1.379
O -0.925 -3.950 -3.600
H 0.756 3.551 1.636
C -0.706 -1.982 -2.210
N -1.505 -1.414 -3.108
H -0.154 2.528 -0.406
H -0.617 -3.995 -1.569
C 0.143 1.894 0.417
C -1.384 0.551 -1.770
C -0.326 -3.418 -2.450
C -0.533 -0.130 -0.896
C 0.029 0.507 0.316
C 0.971 0.286 2.528
C 0.666 2.477 1.563
C 1.072 1.671 2.619
F 3.011 2.341 3.766
H 0.763 -3.470 -2.526
H -1.433 -3.231 -3.996
H -1.694 1.568 -1.591
C -1.843 -0.143 -2.872
H 0.375 -1.365 1.290

Rotational constants (GHz): 1.355, 0.154, 0.142

### OCc1nccc(B(O)O)n1, C5H7BN2O3

18
OCc1nccc(B(O)O)n1
H -1.767 1.756 -1.725
C -0.435 1.146 -0.197
C 0.012 0.589 1.957
B 0.789 -2.339 -0.447
O 0.699 -2.496 -1.786
H -0.121 2.350 -1.910
N -0.415 1.505 1.084
H 0.361 -1.681 -2.178
C 0.417 -0.673 1.556
H 1.467 -4.123 -0.122
O -1.282 3.382 -0.565
H 0.760 -1.412 2.264
H -1.125 3.258 0.380
C -0.917 2.178 -1.182
N -0.067 -0.038 -0.686
O 1.235 -3.329 0.365
C 0.364 -0.959 0.194
H 0.025 0.885 2.998

Rotational constants (GHz): 2.458, 0.652, 0.517

### Oc1ccnc(-c2ccc(F)cc2)n1, C10H7FN2O

21
Oc1ccnc(-c2ccc(F)cc2)n1
C -0.047 1.760 0.898
N -0.774 0.729 -1.601
H 0.172 3.307 2.389
C -0.946 -1.110 -3.122
F 1.199 1.886 4.277
C 0.694 -0.434 1.568
H -1.223 -1.519 -4.080
H 0.837 -1.478 1.334
C 0.309 2.266 2.140
C 1.055 0.059 2.814
C -0.245 -0.122 -0.725
C -1.116 0.217 -2.790
C 0.141 0.408 0.601
H 1.482 -0.576 3.574
H -0.475 2.405 0.145
C 0.854 1.403 3.074
C -0.381 -1.903 -2.124
O -0.177 -3.205 -2.364
N -0.032 -1.431 -0.943
H -1.547 0.910 -3.501
H 0.219 -3.571 -1.565

Rotational constants (GHz): 2.098, 0.347, 0.298

### Oc1ccnc(C2CCC2)n1, C8H10N2O

21
Oc1ccnc(C2CCC2)n1
H -1.907 2.971 1.408
C 1.380 -2.154 -1.028
C -1.030 0.390 -0.092
H -1.247 2.245 -1.374
H 0.518 -3.330 -2.177
C 2.533 -1.777 -0.344
H -2.349 0.071 1.722
N 1.283 0.072 0.519
H -3.038 2.076 0.377
C 2.415 -0.637 0.424
C 0.244 -0.382 -0.180
H 3.259 -0.268 0.992
H -0.015 2.310 -0.088
H 3.446 -2.344 -0.417
C -0.988 1.913 -0.371
C -2.019 2.106 0.760
H -0.764 0.833 2.017
O 1.402 -3.251 -1.799
N 0.246 -1.477 -0.957
H -1.784 -0.100 -0.705
C -1.587 0.731 1.313

Rotational constants (GHz): 2.859, 0.660, 0.584

### Oc1ccnc(CF)n1, C5H5FN2O

14
Oc1ccnc(CF)n1
C 0.935 1.455 0.564
C -0.186 1.877 -0.114
H -2.564 0.367 -1.498
H -0.415 2.918 -0.274
N -0.770 -0.417 -0.398
N 1.230 0.157 0.759
H 1.638 2.170 0.968
H 1.532 -2.288 1.076
H -0.201 -2.688 0.852
O -2.136 1.196 -1.251
C 0.661 -2.169 0.439
F 0.939 -2.732 -0.796
C -1.023 0.864 -0.586
C 0.360 -0.709 0.261

Rotational constants (GHz): 2.977, 1.278, 0.943